**Bonds broken and formed (calculated, gas phase, 298.15 K, bond dissociation enthalpies in kcal/mol, ±0.5 kcal/mol)**

CCSCCOC + OO (hydrogen peroxide) -> COCCSCO + CO (methanol): ΔH -50.6 kcal/mol
  broken: C-C in CCSCCOC 82.0, O-O in OO (hydrogen peroxide) 50.1
  formed: C-O in COCCSCO 90.9, C-O in CO (methanol) 91.8

CCSCCc1ccccc1 + C (methane) -> CSCCc1ccccc1 + CC (ethane): ΔH 3.4 kcal/mol
  broken: S-C in CCSCCc1ccccc1 73.3, C-H in C (methane) 104.7
  formed: S-C in CSCCc1ccccc1 73.6, C-H in CC (ethane) 101.0